Calculated tautomers (gas phase, 298.15 K, machine-learned potential, ±1.5 kJ/mol)

tautomer A: tautomer B | ΔH (A to B) (kJ/mol) | ΔG (A to B) (kJ/mol)
c1[nH]nc2c1CCS2: c1n[nH]c2c1CCS2 | 7.5 | 7.2